**Conformers of COC(CC(C)C)(OC)OC(C)=O (computed, gas phase, atoms numbered as in the SMILES, hydrogens last, from a machine-learned potential, ±0.4 kJ/mol)**

conformer	shape	energy above the lowest (kJ/mol)
1	C1-O2-C3-C4 179°; O2-C3-C4-C5 53°; C3-C4-C5-C6 -172°; O2-C3-O8-C9 65°; O2-C3-O10-C11 -179°	0.00
2	C1-O2-C3-C4 63°; O2-C3-C4-C5 42°; C3-C4-C5-C6 64°; O2-C3-O8-C9 52°; O2-C3-O10-C11 -177°	1.28
3	C1-O2-C3-C4 -180°; O2-C3-C4-C5 -66°; C3-C4-C5-C6 -70°; O2-C3-O8-C9 -67°; O2-C3-O10-C11 -178°	7.62
4	C1-O2-C3-C4 173°; O2-C3-C4-C5 -180°; C3-C4-C5-C6 -67°; O2-C3-O8-C9 -53°; O2-C3-O10-C11 59°	9.03
5	C1-O2-C3-C4 -137°; O2-C3-C4-C5 61°; C3-C4-C5-C6 76°; O2-C3-O8-C9 173°; O2-C3-O10-C11 -60°	9.49